**Dissociation curves, computed (isolated molecules, molecules kept rigid in the shapes that they have in contact, zero with the same shapes far apart, machine-learned potential, ±0.4 kJ/mol)**

N#CCCC=S and CCO (ethanol), C···O:

distance (Å)  energy (kJ/mol)
2.51          -15
2.71          -26
2.91          -28
3.11          -27
3.31          -24
3.61          -19
3.91          -15
4.41          -9
4.91          -6
5.91          -2
6.91          -1
8.91          0

O=C[C@@H](F)Cl and CCO (ethanol), O···H:

distance (Å)  energy (kJ/mol)
1.65          -11
1.85          -24
2.05          -27
2.25          -25
2.45          -22
2.75          -17
3.05          -12
3.55          -7
4.05          -4
5.05          -2
6.05          -1
8.05          0

CNC(C)=O (N-methylacetamide) and C#C (acetylene), O···H:

distance (Å)  energy (kJ/mol)
1.70          -8
1.90          -18
2.10          -21
2.30          -19
2.50          -17
2.80          -13
3.10          -10
3.60          -6
4.10          -4
5.10          -2
6.10          -1
8.10          0